Bond strengths, calculated (isolated molecules, 298.15 K, some bonds left out, ±0.6 kcal/mol)

CC(=O)c1cccc(C(=O)OCO)c1

bond	radicals formed	bond dissociation enthalpy (kcal/mol)
C-H	CC(=O)c1cc[c]c(C(=O)OCO)c1 + hydrogen atom, [H]	114.1
C-H	CC(=O)c1c[c]cc(C(=O)OCO)c1 + hydrogen atom, [H]	113.1
C-H	CC(=O)c1[c]c(C(=O)OCO)ccc1 + hydrogen atom, [H]	113.1
C-H	CC(=O)c1[c]ccc(C(=O)OCO)c1 + hydrogen atom, [H]	112.6
C-C	CC(=O)c1c[c]ccc1 + O=[C]OCO	108.7
O-H	CC(=O)c1cccc(C(=O)OC[O])c1 + hydrogen atom, [H]	107.6
C-O	[CH2]OC(=O)c1cccc(C(C)=O)c1 + hydroxyl radical, [OH]	100.5
C-O	CC(=O)c1cccc([C]=O)c1 + [O]CO	99.8
C-C	acetyl radical, C[C]=O + O=C(OCO)c1c[c]ccc1	98.1
C-H	CC(=O)c1cccc(C(=O)O[CH]O)c1 + hydrogen atom, [H]	98.0
C-H	[CH2]C(=O)c1cccc(C(=O)OCO)c1 + hydrogen atom, [H]	96.7
C-O	CC(=O)c1cccc(C([O])=O)c1 + [CH2]O	93.5
C-C	methyl radical, [CH3] + O=[C]c1cccc(C(=O)OCO)c1	85.8

CON1CCN(C)CC1

bond	radicals formed	bond dissociation enthalpy (kcal/mol)
C-H	[CH2]ON1CCN(C)CC1 + hydrogen atom, [H]	96.4
C-H	CON1[CH]CN(C)CC1 + hydrogen atom, [H]	96.3
C-H	CON1C[CH]N(C)CC1 + hydrogen atom, [H]	93.1
C-H	[CH2]N1CCN(OC)CC1 + hydrogen atom, [H]	93.0
C-N	CON1CC[N]CC1 + methyl radical, [CH3]	80.4
N-O	methoxy radical, C[O] + CN1CC[N]CC1	55.6
C-O	methyl radical, [CH3] + CN1CCN([O])CC1	54.3

C=Cc1ccnc(C(C)(C)C)c1

bond	radicals formed	bond dissociation enthalpy (kcal/mol)
C-C	vinyl radical, [CH]=C + CC(C)(C)c1c[c]ccn1	115.2
C-H	C=Cc1[c]cnc(C(C)(C)C)c1 + hydrogen atom, [H]	113.1
C-H	[CH]=Cc1ccnc(C(C)(C)C)c1 + hydrogen atom, [H]	112.1
C-H	C=Cc1[c]c(C(C)(C)C)ncc1 + hydrogen atom, [H]	111.2
C-H	C=Cc1c[c]nc(C(C)(C)C)c1 + hydrogen atom, [H]	106.6
C-H	C=[C]c1ccnc(C(C)(C)C)c1 + hydrogen atom, [H]	103.6
C-C	C=Cc1c[c]ncc1 + tert-butyl radical, C[C](C)C	96.1
C-C	C=Cc1ccnc([C](C)C)c1 + methyl radical, [CH3]	76.3

C#CC1CC(CO)OC1=O

bond	radicals formed	bond dissociation enthalpy (kcal/mol)
C-H	[C]#CC1CC(CO)OC1=O + hydrogen atom, [H]	133.8
C-C	[C]#C + O=C1[CH]CC(CO)O1	116.5
O-H	C#CC1CC(C[O])OC1=O + hydrogen atom, [H]	107.3
C-H	C#CC1[CH]C(CO)OC1=O + hydrogen atom, [H]	101.0
C-H	C#CC1C[C](CO)OC1=O + hydrogen atom, [H]	97.4
C-O	C#CC1CC([CH2])OC1=O + hydroxyl radical, [OH]	96.2
C-H	C#CC1CC([CH]O)OC1=O + hydrogen atom, [H]	95.6
C-C	C#CC1C[CH]OC1=O + [CH2]O	87.8
C-H	C#C[C]1CC(CO)OC1=O + hydrogen atom, [H]	83.4

CSc1cc(-c2ccccc2)ccn1

bond	radicals formed	bond dissociation enthalpy (kcal/mol)
C-C	CSc1c[c]ccn1 + phenyl radical, [c]1ccccc1	117.8
C-H	CSc1cc(-c2ccccc2)[c]cn1 + hydrogen atom, [H]	113.9
C-H	CSc1[c]c(-c2ccccc2)ccn1 + hydrogen atom, [H]	113.4
C-H	CSc1cc(-c2cc[c]cc2)ccn1 + hydrogen atom, [H]	113.0
C-H	CSc1cc(-c2c[c]ccc2)ccn1 + hydrogen atom, [H]	112.7
C-H	CSc1cc(-c2[c]cccc2)ccn1 + hydrogen atom, [H]	112.6
C-H	CSc1cc(-c2ccccc2)c[c]n1 + hydrogen atom, [H]	107.7
C-H	[CH2]Sc1cc(-c2ccccc2)ccn1 + hydrogen atom, [H]	94.6
C-S	C[S] + [c]1cc(-c2ccccc2)ccn1	84.6
C-S	methyl radical, [CH3] + [S]c1cc(-c2ccccc2)ccn1	73.9

COC(=O)CNC(=O)c1cccc(S)c1

bond	radicals formed	bond dissociation enthalpy (kcal/mol)
C-H	COC(=O)CNC(=O)c1cc[c]c(S)c1 + hydrogen atom, [H]	113.3
C-H	COC(=O)CNC(=O)c1c[c]cc(S)c1 + hydrogen atom, [H]	113.0
C-H	COC(=O)CNC(=O)c1[c]ccc(S)c1 + hydrogen atom, [H]	111.9
C-H	COC(=O)CNC(=O)c1[c]c(S)ccc1 + hydrogen atom, [H]	111.6
N-H	COC(=O)C[N]C(=O)c1cccc(S)c1 + hydrogen atom, [H]	110.4
C-O	methoxy radical, C[O] + O=[C]CNC(=O)c1cccc(S)c1	102.5
C-C	COC(=O)CN[C]=O + Sc1c[c]ccc1	102.1
C-H	[CH2]OC(=O)CNC(=O)c1cccc(S)c1 + hydrogen atom, [H]	100.0
C-N	COC(=O)C[NH] + O=[C]c1cccc(S)c1	97.3
C-N	[CH2]C(=O)OC + [NH]C(=O)c1cccc(S)c1	91.4
C-O	methyl radical, [CH3] + [O]C(=O)CNC(=O)c1cccc(S)c1	90.3
C-S	COC(=O)CNC(=O)c1c[c]ccc1 + sulfanyl radical, [SH]	87.9
C-C	CO[C]=O + [CH2]NC(=O)c1cccc(S)c1	87.3
C-H	COC(=O)[CH]NC(=O)c1cccc(S)c1 + hydrogen atom, [H]	84.0
S-H	COC(=O)CNC(=O)c1cccc([S])c1 + hydrogen atom, [H]	80.8

NCC(=O)NC[SiH3]

bond	radicals formed	bond dissociation enthalpy (kcal/mol)
N-H	NCC(=O)[N]C[SiH3] + hydrogen atom, [H]	103.9
N-H	[NH]CC(=O)NC[SiH3] + hydrogen atom, [H]	99.7
C-N	NC[C]=O + [NH]C[SiH3]	94.2
Si-H	NCC(=O)NC[SiH2] + hydrogen atom, [H]	92.2
C-N	[NH]C(=O)CN + [CH2][SiH3]	91.9
C-H	NCC(=O)N[CH][SiH3] + hydrogen atom, [H]	87.7
C-N	amino radical, [NH2] + [CH2]C(=O)NC[SiH3]	84.4
C-H	N[CH]C(=O)NC[SiH3] + hydrogen atom, [H]	83.5
C-C	[CH2]N + O=[C]NC[SiH3]	82.8
C-Si	[CH2]NC(=O)CN + [SiH3]	76.2

OCc1cc(-c2ccccc2)oc1CO

bond	radicals formed	bond dissociation enthalpy (kcal/mol)
C-C	OCc1c[c]oc1CO + phenyl radical, [c]1ccccc1	128.0
C-H	OCc1[c]c(-c2ccccc2)oc1CO + hydrogen atom, [H]	119.4
C-H	OCc1cc(-c2cc[c]cc2)oc1CO + hydrogen atom, [H]	113.1
C-H	OCc1cc(-c2c[c]ccc2)oc1CO + hydrogen atom, [H]	112.7
C-H	OCc1cc(-c2[c]cccc2)oc1CO + hydrogen atom, [H]	112.7
C-C	OCc1[c]oc(-c2ccccc2)c1 + [CH2]O	109.1
C-C	[CH2]O + OCc1[c]cc(-c2ccccc2)o1	107.5
O-H	[O]Cc1cc(-c2ccccc2)oc1CO + hydrogen atom, [H]	106.5
O-H	[O]Cc1oc(-c2ccccc2)cc1CO + hydrogen atom, [H]	106.0
C-O	hydroxyl radical, [OH] + [CH2]c1cc(-c2ccccc2)oc1CO	83.1
C-H	O[CH]c1cc(-c2ccccc2)oc1CO + hydrogen atom, [H]	82.3
C-H	O[CH]c1oc(-c2ccccc2)cc1CO + hydrogen atom, [H]	77.8
C-O	[CH2]c1oc(-c2ccccc2)cc1CO + hydroxyl radical, [OH]	76.7